Proton affinities of CN(C)c1cccc(C=CCF)c1, computed (gas phase, 298.15 K, ±0.6 kcal/mol):

ion formed	atom	proton affinity (kcal/mol)
C[NH+](C)c1cccc(C=CCF)c1	N	226.0